Calculated positions (Å), displacements from the relaxed shape (Å), forces (eV/Å, ±0.009) and work on the way back, half of force times distance (eV), distorted molecules. Atoms in the order of the SMILES, hydrogens last

C=C[C@H](C#CC)C[C@H](C=C)NC(C)=O

31
positions, displacements, forces, work
C 1.669 -3.229 1.310 0.000 0.000 0.000 0.001 0.024 -0.008 0.000
C 1.733 -2.234 0.429 0.000 0.000 0.000 0.007 -0.026 0.015 0.000
C 0.897 -0.982 0.450 0.000 0.000 0.000 -0.038 -0.032 -0.014 0.000
C 0.003 -0.902 1.608 0.000 0.000 0.000 0.023 -0.025 -0.035 0.000
C -0.762 -0.836 2.540 0.000 0.000 0.000 -0.476 0.757 1.224 0.000
C -1.656 -0.660 3.747 0.021 0.109 0.070 -1.610 -7.860 -4.997 0.620
C 0.113 -0.863 -0.866 0.000 0.000 0.000 -0.007 0.001 -0.030 0.000
C -0.734 0.409 -0.956 0.000 0.000 0.000 0.011 -0.014 0.009 0.000
C -1.424 0.505 -2.287 0.000 0.000 0.000 -0.030 -0.003 0.017 0.000
C -2.742 0.386 -2.429 0.000 0.000 0.000 0.032 0.006 -0.008 0.000
N 0.046 1.613 -0.670 0.000 0.000 0.000 0.021 0.024 -0.002 0.000
C 1.118 2.013 -1.398 0.000 0.000 0.000 -0.010 -0.001 0.017 0.000
C 1.757 3.310 -0.960 0.000 0.000 0.000 -0.021 0.015 0.005 0.000
O 1.543 1.377 -2.350 0.000 0.000 0.000 0.008 0.000 -0.005 0.000
H 0.986 -3.193 2.148 0.000 0.000 0.000 -0.002 0.003 -0.003 0.000
H 2.304 -4.097 1.210 0.000 0.000 0.000 0.006 -0.013 -0.005 0.000
H 2.426 -2.293 -0.402 0.000 0.000 0.000 0.004 -0.004 -0.004 0.000
H 1.584 -0.130 0.496 0.000 0.000 0.000 -0.021 -0.010 0.016 0.000
H -1.505 0.133 4.261 0.000 0.000 0.000 1.026 5.164 3.312 0.000
H -2.712 -0.763 3.339 0.000 0.000 0.000 1.097 0.603 0.728 0.000
H -1.541 -1.629 4.331 0.000 0.000 0.000 -0.015 1.424 -0.216 0.000
H -0.559 -1.717 -0.960 0.000 0.000 0.000 0.000 -0.002 0.002 0.000
H 0.816 -0.888 -1.698 0.000 0.000 0.000 -0.003 0.002 0.008 0.000
H -1.492 0.363 -0.173 0.000 0.000 0.000 -0.003 0.001 -0.008 0.000
H -0.780 0.660 -3.144 0.000 0.000 0.000 0.003 0.001 -0.008 0.000
H -3.211 0.437 -3.401 0.000 0.000 0.000 -0.006 -0.001 -0.009 0.000
H -3.388 0.229 -1.574 0.000 0.000 0.000 -0.005 -0.004 0.009 0.000
H -0.250 2.191 0.093 0.000 0.000 0.000 -0.004 -0.003 -0.004 0.000
H 2.831 3.162 -0.897 0.000 0.000 0.000 0.003 -0.005 -0.001 0.000
H 1.567 4.061 -1.725 0.000 0.000 0.000 0.003 -0.010 0.004 0.000
H 1.382 3.674 -0.005 0.000 0.000 0.000 0.005 -0.007 -0.012 0.000

Sum of the work: 0.620 eV. Energy above the relaxed shape: 0.561 eV

C=C/C=C(/CF)C(=O)c1ccc(F)cc1

25
positions, displacements, forces, work
C -3.093 1.068 0.909 0.013 -0.045 0.019 -3.281 2.814 0.025 0.084
C -1.967 0.456 0.797 -0.008 0.030 -0.016 3.590 -2.131 0.261 0.048
C -1.901 -0.900 0.213 -0.004 -0.001 -0.006 -0.820 1.826 0.460 0.001
C -0.832 -1.636 0.049 -0.028 0.027 -0.007 2.660 -1.170 0.238 0.054
C -0.894 -3.041 -0.440 0.003 0.033 0.011 -0.463 -1.795 -0.553 0.033
F -2.210 -3.388 -0.849 -0.017 0.003 -0.039 0.821 0.310 0.471 0.016
C 0.620 -1.297 0.484 0.034 -0.002 0.023 -2.544 2.103 -1.715 0.065
O 1.261 -2.097 1.074 0.007 0.015 0.000 1.295 -1.639 1.173 0.008
C 1.184 0.047 0.087 0.010 0.034 0.026 -2.057 -1.120 -1.092 0.044
C 0.629 0.828 -0.957 -0.021 0.054 0.027 -0.253 -1.333 -0.136 0.035
C 1.257 1.973 -1.374 -0.007 0.014 -0.006 -0.205 -0.271 0.493 0.003
C 2.391 2.371 -0.692 -0.003 0.004 -0.011 -0.129 -0.005 -0.126 -0.001
F 3.007 3.479 -1.051 0.022 -0.035 -0.012 0.320 0.976 -0.458 0.011
C 2.923 1.658 0.326 -0.015 0.022 -0.037 0.531 -1.556 1.480 0.048
C 2.303 0.433 0.703 -0.022 -0.015 -0.020 2.774 1.747 1.159 0.055
H -3.153 2.094 1.330 -0.007 0.001 -0.011 0.035 -0.910 -0.183 0.000
H -4.038 0.695 0.471 -0.011 -0.007 -0.027 0.723 0.027 0.391 0.009
H -1.014 0.857 1.233 0.039 -0.001 0.016 -1.155 -0.216 -0.513 0.027
H -2.840 -1.309 -0.081 0.006 0.020 -0.001 -0.560 -0.288 -0.195 0.004
H -0.568 -3.797 0.326 0.006 -0.029 0.002 -0.422 0.930 -0.490 0.015
H -0.271 -3.250 -1.333 -0.006 -0.037 -0.003 -0.146 0.483 0.451 0.009
H -0.228 0.411 -1.504 0.008 -0.028 -0.001 0.328 0.493 0.349 0.006
H 0.868 2.558 -2.160 -0.015 -0.003 0.019 -0.259 0.529 -0.767 0.006
H 3.835 1.987 0.831 0.014 -0.013 -0.036 -0.405 -0.027 -0.280 -0.002
H 2.767 -0.169 1.496 0.042 -0.008 -0.025 -0.377 0.220 -0.442 0.003

Sum of the work: 0.581 eV. Energy above the relaxed shape: 0.572 eV